## Computed conformers (isolated molecules, atoms numbered as in the SMILES, hydrogens last, ±0.1 kcal/mol)

### O=[N+]([O-])C/N=C/CC(F)(F)F

{"conformer": "1", "shape": "O1-N2-C4-N5 -134°; N2-C4-N5-C6 -110°; N5-C6-C7-C8 128°; C6-C7-C8-F9 -180°", "delta_e_kcal_per_mol": 0.00}
{"conformer": "2", "shape": "O1-N2-C4-N5 -43°; N2-C4-N5-C6 120°; N5-C6-C7-C8 131°; C6-C7-C8-F9 60°", "delta_e_kcal_per_mol": 0.57}
{"conformer": "3", "shape": "O1-N2-C4-N5 -137°; N2-C4-N5-C6 -100°; N5-C6-C7-C8 4°; C6-C7-C8-F9 179°", "delta_e_kcal_per_mol": 2.26}

16
O=[N+]([O-])C/N=C/CC(F)(F)F conformer 1, 0.00 kcal/mol
O -1.1295 -1.9530 -3.4876
N -0.6298 -1.7775 -2.3900
O 0.2659 -2.4373 -1.8946
C -1.2081 -0.6739 -1.5422
N -0.1303 0.0910 -0.9834
C 0.0522 -0.0353 0.2651
C 1.1707 0.6919 0.9395
C 0.6875 1.4796 2.1296
F 1.6910 2.1282 2.7210
F 0.1251 0.6825 3.0493
F -0.2308 2.3861 1.7805
H -1.8068 -0.0688 -2.2123
H -1.8323 -1.1850 -0.8039
H -0.5794 -0.6763 0.8864
H 1.9084 -0.0226 1.3058
H 1.6463 1.3703 0.2367

16
O=[N+]([O-])C/N=C/CC(F)(F)F conformer 2, 0.57 kcal/mol
O -1.5747 -0.5882 -2.2936
N -2.1204 -1.3393 -1.5078
O -2.9734 -2.1692 -1.7767
C -1.7518 -1.1937 -0.0558
N -0.3304 -1.0373 0.0491
C 0.0787 0.0410 0.5753
C 1.5438 0.2786 0.7590
C 1.9596 1.6374 0.2570
F 1.3188 2.6156 0.9145
F 1.6915 1.7913 -1.0400
F 3.2683 1.8321 0.4282
H -2.0769 -2.1101 0.4235
H -2.3331 -0.3377 0.2989
H -0.6068 0.8206 0.9200
H 2.1084 -0.4838 0.2295
H 1.7986 0.2427 1.8187

16
O=[N+]([O-])C/N=C/CC(F)(F)F conformer 3, 2.26 kcal/mol
O 2.7704 -1.2048 2.4194
N 1.7499 -0.6595 2.0383
O 1.3479 0.4359 2.3858
C 0.8701 -1.4423 1.0929
N 0.4244 -0.5750 0.0420
C -0.7512 -0.1194 0.1648
C -1.3579 0.8354 -0.8123
C -0.5193 1.1577 -2.0243
F -1.1960 2.0069 -2.8149
F -0.2509 0.0742 -2.7537
F 0.6312 1.7452 -1.7106
H 0.0691 -1.8347 1.7259
H 1.4912 -2.2408 0.7067
H -1.3933 -0.3925 1.0087
H -2.3097 0.4392 -1.1671
H -1.5758 1.7746 -0.3018

### O=[N+]([O-])C/N=C\CC(F)(F)F

{"conformer": "1", "shape": "O1-N2-C4-N5 151°; N2-C4-N5-C6 78°; N5-C6-C7-C8 135°; C6-C7-C8-F9 180°", "delta_e_kcal_per_mol": 0.00}
{"conformer": "2", "shape": "O1-N2-C4-N5 -147°; N2-C4-N5-C6 -79°; N5-C6-C7-C8 -130°; C6-C7-C8-F9 -177°", "delta_e_kcal_per_mol": 0.02}
{"conformer": "3", "shape": "O1-N2-C4-N5 107°; N2-C4-N5-C6 -178°; N5-C6-C7-C8 -99°; C6-C7-C8-F9 -178°", "delta_e_kcal_per_mol": 1.32}
{"conformer": "4", "shape": "O1-N2-C4-N5 -91°; N2-C4-N5-C6 -177°; N5-C6-C7-C8 -129°; C6-C7-C8-F9 -180°", "delta_e_kcal_per_mol": 1.48}

16
O=[N+]([O-])C/N=C\CC(F)(F)F conformer 1, 0.00 kcal/mol
O 1.8040 -1.3495 2.8336
N 1.5310 -0.7991 1.7825
O 2.0366 -1.0354 0.6996
C 0.4196 0.2287 1.8467
N 0.5748 1.2629 0.8651
C 0.2635 1.0310 -0.3460
C -0.2520 -0.2386 -0.9648
C -1.4018 0.0377 -1.8993
F -1.8539 -1.0887 -2.4530
F -2.4272 0.6095 -1.2564
F -1.0469 0.8612 -2.8919
H -0.4972 -0.3563 1.7525
H 0.4854 0.6412 2.8457
H 0.3995 1.8606 -1.0346
H 0.5484 -0.6954 -1.5467
H -0.5840 -0.9699 -0.2330

16
O=[N+]([O-])C/N=C\CC(F)(F)F conformer 2, 0.02 kcal/mol
O -3.5759 -0.2895 0.5976
N -2.3697 -0.4537 0.6188
O -1.6809 -0.5680 1.6177
C -1.6762 -0.4554 -0.7275
N -0.5444 -1.3370 -0.7460
C 0.5539 -0.9600 -0.2275
C 0.8830 0.3313 0.4689
C 2.1387 0.9507 -0.0893
F 2.4589 2.0657 0.5693
F 3.1844 0.1208 -0.0097
F 1.9865 1.2757 -1.3791
H -2.4307 -0.7935 -1.4265
H -1.4428 0.5939 -0.9166
H 1.3698 -1.6759 -0.2807
H 0.0914 1.0719 0.4057
H 1.0538 0.1230 1.5249

16
O=[N+]([O-])C/N=C\CC(F)(F)F conformer 3, 1.32 kcal/mol
O 2.8190 2.4999 0.3479
N 1.7901 2.1525 0.9067
O 1.4068 2.5208 2.0009
C 0.9141 1.1751 0.1807
N 1.0461 -0.0887 0.8515
C 0.4314 -1.0982 0.3907
C -0.4643 -1.1530 -0.8213
C -1.9203 -1.0900 -0.4292
F -2.7120 -1.1925 -1.4978
F -2.2110 0.0678 0.1765
F -2.2459 -2.0744 0.4122
H 1.2782 1.1592 -0.8438
H -0.0950 1.5763 0.2495
H 0.5566 -2.0275 0.9372
H -0.2780 -0.3340 -1.5124
H -0.3158 -2.0932 -1.3494

16
O=[N+]([O-])C/N=C\CC(F)(F)F conformer 4, 1.48 kcal/mol
O 2.5900 -0.0391 2.6560
N 1.6447 -0.7836 2.4625
O 1.1940 -1.5964 3.2519
C 0.9525 -0.6749 1.1370
N -0.1044 0.2862 1.3031
C -0.8806 0.5198 0.3275
C -0.8601 -0.1213 -1.0351
C -0.8572 0.9140 -2.1320
F -0.8433 0.3372 -3.3352
F -1.9393 1.6967 -2.0711
F 0.2158 1.7062 -2.0513
H 1.7101 -0.3419 0.4308
H 0.5914 -1.6762 0.9118
H -1.6595 1.2570 0.4971
H -1.7602 -0.7231 -1.1672
H 0.0059 -0.7606 -1.1858

### O=[N+]([O-])C/N=C/CS

{"conformer": "1", "shape": "O1-N2-C4-N5 -140°; N2-C4-N5-C6 -111°; N5-C6-C7-S8 -113°; C6-C7-S8-H14 58°", "delta_e_kcal_per_mol": 0.00}
{"conformer": "2", "shape": "O1-N2-C4-N5 136°; N2-C4-N5-C6 112°; N5-C6-C7-S8 -114°; C6-C7-S8-H14 64°", "delta_e_kcal_per_mol": 0.32}
{"conformer": "3", "shape": "O1-N2-C4-N5 -46°; N2-C4-N5-C6 102°; N5-C6-C7-S8 -120°; C6-C7-S8-H14 -75°", "delta_e_kcal_per_mol": 1.41}

14
O=[N+]([O-])C/N=C/CS conformer 1, 0.00 kcal/mol
O -1.1645 -2.7833 1.8528
N -0.5256 -1.8508 1.3955
O 0.6807 -1.7043 1.4694
C -1.3131 -0.7511 0.7256
N -0.6016 -0.3167 -0.4383
C -0.0987 0.8485 -0.3849
C 0.7438 1.3602 -1.4983
S 2.4483 1.5585 -0.9005
H -2.2670 -1.1950 0.4659
H -1.4328 0.0132 1.4993
H -0.2061 1.4941 0.4924
H 0.6996 0.6861 -2.3480
H 0.4308 2.3582 -1.8020
H 2.6062 0.2824 -0.5288

14
O=[N+]([O-])C/N=C/CS conformer 2, 0.32 kcal/mol
O -2.0788 -2.5549 -1.6549
N -1.3175 -2.0827 -0.8273
O -1.1086 -2.5230 0.2881
C -0.5201 -0.8731 -1.2434
N -0.5498 0.0906 -0.1830
C 0.5534 0.3020 0.4093
C 0.6481 1.2987 1.5096
S 1.7046 2.6880 1.0061
H 0.4755 -1.2618 -1.4757
H -1.0092 -0.4940 -2.1331
H 1.4801 -0.2026 0.1192
H -0.3395 1.6429 1.7991
H 1.1497 0.8630 2.3727
H 0.9120 3.1069 0.0133

14
O=[N+]([O-])C/N=C/CS conformer 3, 1.41 kcal/mol
O -0.2170 -2.5708 -0.5036
N -1.3458 -2.1222 -0.5880
O -2.3675 -2.7731 -0.7241
C -1.4885 -0.6188 -0.5827
N -0.6808 -0.0709 0.4676
C 0.4202 0.4469 0.1048
C 1.3566 1.0391 1.1006
S 1.6459 2.8019 0.7634
H -2.5409 -0.4275 -0.4120
H -1.1898 -0.3113 -1.5889
H 0.7215 0.4934 -0.9470
H 0.9184 0.9765 2.0930
H 2.3080 0.5110 1.0996
H 2.4600 2.6259 -0.2829

### O=[N+]([O-])C/N=C\CS

{"conformer": "1", "shape": "O1-N2-C4-N5 139°; N2-C4-N5-C6 88°; N5-C6-C7-S8 -122°; C6-C7-S8-H14 65°", "delta_e_kcal_per_mol": 0.00}
{"conformer": "2", "shape": "O1-N2-C4-N5 -149°; N2-C4-N5-C6 -78°; N5-C6-C7-S8 -126°; C6-C7-S8-H14 61°", "delta_e_kcal_per_mol": 0.56}
{"conformer": "3", "shape": "O1-N2-C4-N5 -62°; N2-C4-N5-C6 154°; N5-C6-C7-S8 -114°; C6-C7-S8-H14 58°", "delta_e_kcal_per_mol": 1.45}
{"conformer": "4", "shape": "O1-N2-C4-N5 -144°; N2-C4-N5-C6 -87°; N5-C6-C7-S8 -89°; C6-C7-S8-H14 -55°", "delta_e_kcal_per_mol": 1.47}
{"conformer": "5", "shape": "O1-N2-C4-N5 -98°; N2-C4-N5-C6 -173°; N5-C6-C7-S8 -77°; C6-C7-S8-H14 -56°", "delta_e_kcal_per_mol": 1.92}

14
O=[N+]([O-])C/N=C\CS conformer 1, 0.00 kcal/mol
O 0.3249 -3.1359 0.1774
N 0.0060 -1.9638 0.0990
O -1.0411 -1.4828 0.4998
C 1.0262 -1.0197 -0.4949
N 0.3946 -0.0737 -1.3713
C -0.0654 1.0143 -0.8933
C -0.0977 1.5109 0.5196
S -1.8133 1.8306 1.0199
H 1.5380 -0.5959 0.3701
H 1.7031 -1.6552 -1.0518
H -0.5353 1.6830 -1.6109
H 0.3905 2.4849 0.5657
H 0.3770 0.8480 1.2344
H -2.2077 0.5553 0.9363

14
O=[N+]([O-])C/N=C\CS conformer 2, 0.56 kcal/mol
O 2.6454 -1.8760 0.0857
N 1.4908 -1.4886 0.1218
O 0.5260 -2.0781 -0.3304
C 1.2718 -0.1221 0.7420
N -0.0072 -0.0172 1.3805
C -1.0446 0.1593 0.6623
C -1.1572 0.3183 -0.8219
S -2.0600 1.8405 -1.2281
H 1.4330 0.5749 -0.0829
H 2.0707 -0.0212 1.4659
H -1.9883 0.2355 1.1972
H -0.2050 0.2844 -1.3404
H -1.7706 -0.4916 -1.2158
H -1.2049 2.6818 -0.6360

14
O=[N+]([O-])C/N=C\CS conformer 3, 1.45 kcal/mol
O 0.1448 -1.0839 2.6529
N 1.1118 -0.5208 2.1722
O 2.2096 -0.4061 2.6922
C 0.9128 0.1081 0.8230
N 0.5934 -0.9468 -0.0948
C -0.0943 -0.6879 -1.1318
C -0.6844 0.6214 -1.5573
S -2.4988 0.5298 -1.5189
H 0.1261 0.8471 0.9785
H 1.8575 0.5817 0.5729
H -0.3110 -1.5275 -1.7867
H -0.4392 0.8040 -2.6031
H -0.3302 1.4676 -0.9766
H -2.5982 0.2134 -0.2225

14
O=[N+]([O-])C/N=C\CS conformer 4, 1.47 kcal/mol
O -2.0900 2.3717 -1.0085
N -1.5420 1.2939 -0.8581
O -2.0891 0.2054 -0.8925
C -0.0627 1.3339 -0.5448
N 0.6315 0.2397 -1.1655
C 0.6946 -0.8660 -0.5378
C 0.1356 -1.2254 0.8081
S 1.3263 -0.8398 2.1318
H -0.0081 1.3540 0.5453
H 0.2806 2.2780 -0.9488
H 1.2548 -1.6556 -1.0344
H -0.7638 -0.6647 1.0442
H -0.1140 -2.2827 0.8349
H 2.3464 -1.5425 1.6260

### O=[N+]([O-])C/N=C/Cc1ccccc1

{"conformer": "1", "shape": "O1-N2-C4-N5 35°; N2-C4-N5-C6 -113°; N5-C6-C7-C8 -114°; C6-C7-C8-C9 -128°", "delta_e_kcal_per_mol": 0.00}
{"conformer": "2", "shape": "O1-N2-C4-N5 48°; N2-C4-N5-C6 -111°; N5-C6-C7-C8 118°; C6-C7-C8-C9 107°", "delta_e_kcal_per_mol": 0.57}
{"conformer": "3", "shape": "O1-N2-C4-N5 -43°; N2-C4-N5-C6 116°; N5-C6-C7-C8 -114°; C6-C7-C8-C9 -110°", "delta_e_kcal_per_mol": 0.59}

### O=[N+]([O-])C/N=C\Cc1ccccc1

{"conformer": "1", "shape": "O1-N2-C4-N5 -46°; N2-C4-N5-C6 92°; N5-C6-C7-C8 -140°; C6-C7-C8-C9 -98°", "delta_e_kcal_per_mol": 0.00}
{"conformer": "2", "shape": "O1-N2-C4-N5 -153°; N2-C4-N5-C6 -78°; N5-C6-C7-C8 -131°; C6-C7-C8-C9 63°", "delta_e_kcal_per_mol": 0.05}